Conformers (calculated, gas phase, atoms numbered as in the SMILES, hydrogens last, from a machine-learned potential, ±0.1 kcal/mol)

CC(C)[C@H]1C[C@H](N(C)C)OC1=O:

conformer	shape	ΔE (kcal/mol)
1	C1-C2-C4-C5 -70°; C5-C6-N7-C8 177°	0.00
2	C1-C2-C4-C5 70°; C5-C6-N7-C8 -65°	0.07
3	C1-C2-C4-C5 67°; C5-C6-N7-C8 73°	1.30
4	C1-C2-C4-C5 168°; C5-C6-N7-C8 -167°	2.04
5	C1-C2-C4-C5 71°; C5-C6-N7-C8 -175°	2.14

CC(C)[C@H]1C[C@@H](N(C)C)OC1=O:

conformer	shape	ΔE (kcal/mol)
1	C1-C2-C4-C5 66°; C5-C6-N7-C8 -170°	0.00
2	C1-C2-C4-C5 49°; C5-C6-N7-C8 -171°	0.63
3	C1-C2-C4-C5 -69°; C5-C6-N7-C8 63°	0.79
4	C1-C2-C4-C5 65°; C5-C6-N7-C8 178°	2.09
5	C1-C2-C4-C5 50°; C5-C6-N7-C8 178°	2.58

CC(C)[C@H]1C[C@@H](c2ccccc2)C(=O)O1:

conformer	shape	ΔE (kcal/mol)
1	C1-C2-C4-C5 61°; C5-C6-C7-C8 -100°	0.00
2	C1-C2-C4-C5 -176°; C5-C6-C7-C8 174°	0.47
3	C1-C2-C4-C5 64°; C5-C6-C7-C8 -107°	0.65
4	C1-C2-C4-C5 -61°; C5-C6-C7-C8 -102°	0.83
5	C1-C2-C4-C5 -61°; C5-C6-C7-C8 173°	1.17

CC(C)[C@H]1C[C@@H](c2ccccc2)OC1=O:

conformer	shape	ΔE (kcal/mol)
1	C1-C2-C4-C5 67°; C5-C6-C7-C8 -86°	0.00
2	C1-C2-C4-C5 49°; C5-C6-C7-C8 85°	0.45
3	C1-C2-C4-C5 51°; C5-C6-C7-C8 -83°	0.50

C[C@H]1C[C@@H](C#N)OC1=O:

conformer	shape	ΔE (kcal/mol)
1	differs in other angles	0.00
2	differs in other angles	0.31

16
C[C@H]1C[C@@H](C#N)OC1=O conformer 1, 0.00 kcal/mol
C -1.709 1.172 0.483
C -0.263 0.720 0.452
C -0.027 -0.783 0.494
C 1.323 -0.902 -0.218
C 1.510 -2.180 -0.907
N 1.640 -3.211 -1.412
O 1.348 0.157 -1.180
C 0.442 1.123 -0.831
O 0.291 2.107 -1.485
H -1.769 2.251 0.356
H -2.176 0.902 1.428
H -2.271 0.705 -0.326
H 0.297 1.202 1.260
H 0.002 -1.206 1.494
H -0.792 -1.300 -0.086
H 2.153 -0.760 0.477

16
C[C@H]1C[C@@H](C#N)OC1=O conformer 2, 0.31 kcal/mol
C -0.050 -1.195 -1.271
C -0.781 -0.633 -0.051
C 0.121 -0.354 1.147
C 0.494 1.124 0.951
C 1.745 1.291 0.191
N 2.739 1.384 -0.391
O -0.589 1.709 0.231
C -1.341 0.737 -0.382
O -2.272 1.014 -1.070
H 0.784 -0.558 -1.563
H -0.734 -1.271 -2.114
H 0.340 -2.185 -1.046
H -1.615 -1.281 0.206
H 0.998 -0.993 1.191
H -0.433 -0.448 2.079
H 0.593 1.660 1.891

C[C@H]1C[C@H](C(=O)O)C(=O)O1:

conformer	shape	ΔE (kcal/mol)
1	C3-C4-C5-O6 29°; C4-C5-O7-H18 12°; hydrogen bond O7-H···O9 1.82 Å	0.00
2	C3-C4-C5-O6 18°; C4-C5-O7-H18 10°; hydrogen bond O7-H···O9 1.98 Å	0.64
3	C3-C4-C5-O6 -21°; C4-C5-O7-H18 177°	0.92
4	C3-C4-C5-O6 -27°; C4-C5-O7-H18 176°	1.53
5	C3-C4-C5-O6 120°; C4-C5-O7-H18 -179°	2.02

18
C[C@H]1C[C@H](C(=O)O)C(=O)O1 conformer 1, 0.00 kcal/mol
C -1.374 -0.604 -1.846
C -0.876 -1.061 -0.494
C 0.620 -0.835 -0.269
C 0.649 0.551 0.352
C 1.831 0.825 1.271
O 2.884 0.273 1.119
O 1.631 1.746 2.214
C -0.708 0.660 1.019
O -1.032 1.459 1.862
O -1.532 -0.273 0.542
H -0.973 -1.255 -2.622
H -2.460 -0.641 -1.885
H -1.054 0.417 -2.054
H -1.172 -2.089 -0.302
H 1.188 -0.907 -1.192
H 1.026 -1.557 0.437
H 0.674 1.335 -0.412
H 0.678 1.957 2.259

18
C[C@H]1C[C@H](C(=O)O)C(=O)O1 conformer 2, 0.64 kcal/mol
C -1.226 -1.284 1.871
C -0.751 -0.246 0.891
C 0.755 -0.227 0.636
C 0.851 0.168 -0.825
C 1.167 1.643 -1.076
O 1.632 2.363 -0.240
O 0.924 2.062 -2.322
C -0.515 -0.180 -1.390
O -0.828 -0.130 -2.551
O -1.351 -0.522 -0.408
H -2.310 -1.270 1.955
H -0.909 -2.276 1.553
H -0.799 -1.077 2.851
H -1.102 0.746 1.178
H 1.166 -1.224 0.788
H 1.272 0.478 1.281
H 1.594 -0.400 -1.386
H 0.432 1.377 -2.807

18
C[C@H]1C[C@H](C(=O)O)C(=O)O1 conformer 3, 0.92 kcal/mol
C 0.981 -1.222 2.070
C 0.737 -0.561 0.740
C -0.695 -0.662 0.224
C -0.871 0.628 -0.560
C -0.466 0.483 -2.008
O 0.262 -0.376 -2.431
O -1.005 1.443 -2.772
C 0.122 1.579 0.126
O 0.160 2.768 0.037
O 0.975 0.861 0.880
H 0.311 -0.810 2.823
H 2.008 -1.072 2.396
H 0.798 -2.293 1.984
H 1.434 -0.925 -0.015
H -1.388 -0.678 1.065
H -0.843 -1.552 -0.382
H -1.859 1.075 -0.511
H -0.661 1.315 -3.665

18
C[C@H]1C[C@H](C(=O)O)C(=O)O1 conformer 4, 1.53 kcal/mol
C -2.101 -1.082 -0.641
C -1.208 -0.770 0.539
C 0.285 -0.943 0.255
C 0.695 0.435 -0.233
C 2.098 0.840 0.140
O 2.694 0.438 1.102
O 2.603 1.725 -0.732
C -0.314 1.358 0.459
O -0.234 2.539 0.608
O -1.356 0.623 0.895
H -1.771 -0.546 -1.532
H -2.076 -2.150 -0.852
H -3.127 -0.792 -0.427
H -1.522 -1.333 1.414
H 0.830 -1.165 1.171
H 0.473 -1.732 -0.469
H 0.562 0.569 -1.306
H 3.468 1.986 -0.391